## Computed geometry (gas phase, Å, at the energy minimum)

19
C7H10O2
C 0.2322 -0.0744 -0.4627
H -0.7871 -1.6136 -2.5583
H 0.5427 -1.5013 2.7207
H -0.6502 0.2806 1.4610
H -1.7023 -0.2980 -3.3197
O 1.1457 -0.8001 -0.8082
H 2.3752 -1.4377 2.8366
C 1.4516 -0.9229 2.6094
C -0.8355 -0.5361 -2.7080
H -2.7399 1.1574 -1.7285
C 0.2407 0.5783 0.9052
C -0.9077 0.1733 -1.3916
H 2.4132 0.4937 1.2560
H 0.1869 1.6630 0.7875
H 0.0701 -0.2562 -3.2435
C -1.9176 0.9813 -1.0490
O 1.3715 0.4218 3.0990
C 1.4633 0.2056 1.6887
H -1.9527 1.4852 -0.0944

Structure: C=C(C)C(=O)C[C@@H]1CO1

21
C7H9F2NO2
F 1.4483 1.0313 -2.1864
C -1.2146 1.6915 1.9385
H -0.5268 0.9864 -1.9644
C -1.9889 2.1718 0.7977
C -0.0431 0.8118 1.5351
C 0.2809 0.3360 -2.2936
H 1.0097 -1.8632 1.7509
F 0.0982 0.0646 -3.6120
H 1.1673 -1.5595 -1.9981
C 0.7256 -0.7550 -0.0683
O -0.3361 0.0877 0.4549
H -1.8648 1.1085 2.5916
H -0.8254 2.5287 2.5112
H 1.5635 -2.6892 0.2931
C 0.7820 -2.0522 0.7048
N -2.5850 2.5545 -0.1147
H 1.6577 -0.2035 0.0383
H -0.5588 -1.4903 -1.6238
H -0.1689 -2.5786 0.6309
O 0.9908 0.7767 2.1439
C 0.3881 -0.9581 -1.5298

Structure: C[C@@H](CC(F)F)OC(=O)CC#N

19
C8H7NO3
C -1.6359 -1.6268 1.7271
C -1.3150 -1.9783 3.1051
O -1.4903 0.0256 0.0958
H -1.6241 1.5465 -1.2184
C 0.4070 0.9531 -1.0914
H -2.7152 -1.5763 1.5961
O -0.2222 0.3238 1.9374
H -1.2689 -2.4030 1.0557
C 1.6826 1.0156 -0.6313
H 3.5894 0.4975 -1.7152
C 1.6820 0.2850 -2.7330
O 0.3899 0.5046 -2.3806
C -1.0173 -0.3099 1.3028
N -1.0835 -2.2832 4.1944
H -0.8086 1.9718 0.3111
C -0.9052 1.2257 -0.4717
H 1.9765 1.3189 0.3576
C 2.5176 0.5794 -1.7071
H 1.8413 -0.0698 -3.7341

Structure: N#CCC(=O)OCc1ccco1